## Isomers of C4H6Cl2O (calculated, isolated molecules, 298.15 K, ±0.007 eV)

isomer	enthalpy above the lowest of these (eV)
O/C(=C\Cl)CCCl	0.000
O/C(=C/Cl)CCCl	0.187